## Enthalpies of isomers, computed (isolated molecules, 298.15 K)

### C11H16N6O5 (±0.3 kcal/mol)

isomer: ΔH relative to the lowest isomer listed (kcal/mol)
CC(C)[C@](NN)(OC(=O)c1[nH]cnc1/C=C\C(N)=O)[N+](=O)[O-]: 3.3
CC(C)[C@](NN)(OC(=O)c1[nH]cnc1/C=C/C(N)=O)[N+](=O)[O-]: 0.0

### C7H15OP (±0.4 kcal/mol)

COC[P@H]CC1CCC1: 57.3
COC/C=C(/C)P(C)C: 43.6
C=C(C)COCP(C)C: 41.2
CCCO/C=C/P(C)C: 35.1
CP(C)C/C=C/CCO: 31.8
CP(C)/C=C\CCCO: 31.8
CC/C=C(\O)CP(C)C: 25.1
CP(C)[C@H]1CCCOC1: 23.5
CP(C)[C@H]1CC[C@H](O)C1: 17.1
CC(=O)CCCP(C)C: 14.4
CCCC(=O)CP(C)C: 13.9
CP(C)(=O)CC1CCC1: 0.0

### C5H11ClN2O (±0.4 kcal/mol)

CN(C)C[C@H](CCl)N=O: 82.3
CO/C(CCl)=N/CCN: 35.1
CN(C)CN(C=O)CCl: 25.8
NCCN(C=O)CCCl: 18.0
NCCC[C@H](Cl)C(N)=O: 4.2
NC[C@H](CCl)CC(N)=O: 2.5
CC(=O)NC[C@H](Cl)CN: 2.1
NC[C@H](Cl)CCC(N)=O: 0.0

### C16H18N4O3 (±0.3 kcal/mol)

CN(c1cccnc1)[C@H]1CCOc2c1ccnc2OC/C=N/O: 1.2
CN(c1cccnc1)[C@H]1CCOc2c1ccnc2OC/C=N\O: 0.0

### C12H13F4NO (±0.3 kcal/mol)

NC[C@H]1[C@@H](F)Cc2ccccc2[C@H]1OC(F)(F)F: 2.4
NC[C@H]1[C@H](F)Cc2ccccc2[C@H]1OC(F)(F)F: 0.3
NC[C@@H]1[C@@H](F)Cc2ccccc2[C@H]1OC(F)(F)F: 0.2
NC[C@H]1[C@@H](F)Cc2ccccc2[C@@H]1OC(F)(F)F: 0.0

### C9H12N6O4 (±0.3 kcal/mol)

CC(=O)c1nnc(NO)cc1N(C)/C=N/OC(N)=O: 1.2
CC(=O)c1nnc(NO)cc1N(C)/C=N\OC(N)=O: 0.0

### C7H13NO4 (±0.5 kcal/mol)

CN(C)COC(=O)OC[C@H]1CO1: 52.2
COC(=O)C/N=C(\CCO)OC: 32.5
CN(C)CC(=O)OC(=O)CCO: 22.5
CN(CCCO)C(=O)CC(=O)O: 0.0

### C5H4F3NO3S (±0.6 kcal/mol)

C[S@](=O)c1cc(OC(F)(F)F)no1: 9.7
C[S@](=O)c1cc(OC(F)(F)F)on1: 8.9
CS(=O)(=O)c1cc(C(F)(F)F)no1: 0.0